# Computed conformers of COC(=O)c1cc(CF)ccc1C (isolated molecules, atoms numbered as in the SMILES, hydrogens last, from a machine-learned potential, ±0.004 eV)

conformer: shape | relative energy (eV)
1: C1-O2-C3-O4 0°; O2-C3-C5-C6 -3°; C6-C7-C8-F9 172° | 0.000
2: C1-O2-C3-O4 0°; O2-C3-C5-C6 -7°; C6-C7-C8-F9 -6° | 0.009
3: C1-O2-C3-O4 0°; O2-C3-C5-C6 -171°; C6-C7-C8-F9 177° | 0.036
4: C1-O2-C3-O4 0°; O2-C3-C5-C6 162°; C6-C7-C8-F9 -23° | 0.061